Tautomers (computed, gas phase, 298.15 K, ±3 kJ/mol)

tautomer A: tautomer B; ΔH (A to B) (kJ/mol); ΔG (A to B) (kJ/mol)
O=CCCC(CC(=O)O)c1ccccc1: OC=CCC(C=C(O)O)c1ccccc1; 141.1; 140.2
O=CCCC(CC(=O)O)c1ccccc1: O=C(O)CC(CC=CO)c1ccccc1; 34.5; 36.0
O=CCCC(CC(=O)O)c1ccccc1: O=CCCC(C=C(O)O)c1ccccc1; 93.8; 96.9